## Calculated enthalpies of isomers of C7H13NOS (isolated molecules, 298.15 K, ±0.8 kJ/mol)

| isomer | ΔH relative to the lowest isomer listed (kJ/mol) |
| --- | --- |
| CS[C@H]1C[C@@H](N)CCC1=O | 9 |
| CS[C@H]1C[C@H](N)CCC1=O | 0 |